**Calculated enthalpies of isomers (gas phase, 298.15 K)**

**C5H6FNO (±0.8 kJ/mol)**

isomer: relative enthalpy (kJ/mol)
C=C/C=C(/N)C(=O)F: 14
C=C/C=C(\N)C(=O)F: 0

**C16H19N3O3S (±4 kJ/mol)**

C#CN(N)C#Cc1ccc(C)c(C(N)=O)c1[C@@H](C)CS(C)(=O)=O: 395
O=S(=O)(N[C@@]12CCC[C@H]1CCCc1ccccc12)c1ncno1: 126
O=S(=O)(N[C@@H]1CC[C@H](OCc2ccncn2)C1)c1ccccc1: 44
Oc1cc(N[C@@H](O)c2cccnc2)c([C@](O)(S)C2CCC2)cn1: 44
C#C[C@@H]1CC[C@](NC(C)=O)(NC(=O)Nc2ccccc2)[C@@H](O)S1: 0

**C14H18ClN3O (±1.2 kJ/mol)**

O=C(N[C@@H]1CCCc2ncncc21)[C@@H]1CC[C@H](Cl)C1: 6
O=C(N[C@@H]1CCCc2ncncc21)[C@H]1CC[C@@H](Cl)C1: 2
O=C(N[C@@H]1CCCc2ncncc21)[C@H]1CC[C@H](Cl)C1: 1
O=C(N[C@@H]1CCCc2ncncc21)[C@@H]1CC[C@@H](Cl)C1: 0